# Torsional profiles of CC(=O)NC(Cl)Cl, calculated (isolated molecules, the rest relaxed at each angle, atoms numbered as in the SMILES, hydrogens last, from a machine-learned potential, ±0.4 kJ/mol)

{"c2_n4_c5_cl6_angle_degrees": -165, "energy_kj_per_mol": 3.2}
{"c2_n4_c5_cl6_angle_degrees": -150, "energy_kj_per_mol": 1.0}
{"c2_n4_c5_cl6_angle_degrees": -135, "energy_kj_per_mol": 0.2}
{"c2_n4_c5_cl6_angle_degrees": -120, "energy_kj_per_mol": 0.0}
{"c2_n4_c5_cl6_angle_degrees": -105, "energy_kj_per_mol": 0.1}
{"c2_n4_c5_cl6_angle_degrees": -90, "energy_kj_per_mol": 0.7}
{"c2_n4_c5_cl6_angle_degrees": -75, "energy_kj_per_mol": 2.1}
{"c2_n4_c5_cl6_angle_degrees": -60, "energy_kj_per_mol": 6.7}
{"c2_n4_c5_cl6_angle_degrees": -45, "energy_kj_per_mol": 15.4}
{"c2_n4_c5_cl6_angle_degrees": -30, "energy_kj_per_mol": 27.2}
{"c2_n4_c5_cl6_angle_degrees": -15, "energy_kj_per_mol": 38.4}
{"c2_n4_c5_cl6_angle_degrees": 0, "energy_kj_per_mol": 44.6}
{"c2_n4_c5_cl6_angle_degrees": 15, "energy_kj_per_mol": 38.4}
{"c2_n4_c5_cl6_angle_degrees": 30, "energy_kj_per_mol": 27.2}
{"c2_n4_c5_cl6_angle_degrees": 45, "energy_kj_per_mol": 15.4}
{"c2_n4_c5_cl6_angle_degrees": 60, "energy_kj_per_mol": 6.7}
{"c2_n4_c5_cl6_angle_degrees": 75, "energy_kj_per_mol": 2.1}
{"c2_n4_c5_cl6_angle_degrees": 90, "energy_kj_per_mol": 0.7}
{"c2_n4_c5_cl6_angle_degrees": 105, "energy_kj_per_mol": 0.1}
{"c2_n4_c5_cl6_angle_degrees": 120, "energy_kj_per_mol": 0.0}
{"c2_n4_c5_cl6_angle_degrees": 135, "energy_kj_per_mol": 0.2}
{"c2_n4_c5_cl6_angle_degrees": 150, "energy_kj_per_mol": 1.0}
{"c2_n4_c5_cl6_angle_degrees": 165, "energy_kj_per_mol": 3.2}
{"c2_n4_c5_cl6_angle_degrees": 180, "energy_kj_per_mol": 8.3}